**Calculated bond lengths and angles (isolated molecules, atoms numbered as in the SMILES, hydrogens last)**

CC(C)(C)C1CCN(C(C)(C)C)CC1:

| bond | length (Å) |
| --- | --- |
| C1-C2 | 1.530 |
| C2-C3 | 1.530 |
| C2-C4 | 1.529 |
| C2-C5 | 1.548 |
| C5-C6 | 1.527 |
| C6-C7 | 1.523 |
| C7-N8 | 1.458 |
| N8-C9 | 1.483 |
| C9-C10 | 1.533 |
| C9-C11 | 1.530 |
| C9-C12 | 1.530 |
| N8-C13 | 1.458 |
| C13-C14 | 1.522 |
| C14-C5 | 1.527 |

| angle | value (degrees) |
| --- | --- |
| C1-C2-C3 | 107.8 |
| C1-C2-C4 | 108.8 |
| C1-C2-C5 | 109.7 |
| C3-C2-C4 | 108.8 |
| C3-C2-C5 | 109.4 |
| C4-C2-C5 | 112.3 |
| C2-C5-C6 | 114.5 |
| C2-C5-C14 | 114.3 |
| C6-C5-C14 | 107.8 |
| C5-C6-C7 | 111.4 |
| C6-C7-N8 | 111.0 |
| C7-N8-C9 | 114.5 |
| C7-N8-C13 | 108.5 |
| C9-N8-C13 | 114.4 |

CC(=O)NCC(=O)c1cccc(S)c1:

| bond | length (Å) |
| --- | --- |
| C1-C2 | 1.507 |
| C2=O3 | 1.220 |
| C2-N4 | 1.355 |
| N4-C5 | 1.432 |
| C5-C6 | 1.512 |
| C6=O7 | 1.216 |
| C6-C8 | 1.489 |
| C8:C9 | 1.394 |
| C9:C10 | 1.390 |
| C10:C11 | 1.387 |
| C11:C12 | 1.398 |
| C12-S13 | 1.761 |
| C12:C14 | 1.389 |
| C14:C8 | 1.395 |

| angle | value (degrees) |
| --- | --- |
| C1-C2-O3 | 122.5 |
| C1-C2-N4 | 115.9 |
| O3-C2-N4 | 121.6 |
| C2-N4-C5 | 120.6 |
| N4-C5-C6 | 109.5 |
| C5-C6-O7 | 120.4 |
| C5-C6-C8 | 118.0 |
| O7-C6-C8 | 121.5 |
| C6-C8-C9 | 122.0 |
| C6-C8-C14 | 117.8 |
| C9-C8-C14 | 120.2 |
| C8-C9-C10 | 119.5 |
| C9-C10-C11 | 120.4 |
| C10-C11-C12 | 120.2 |

CC(C)[C@@H](Br)c1ccccc1:

| bond | length (Å) |
| --- | --- |
| C1-C2 | 1.523 |
| C2-C3 | 1.529 |
| C2-C4 | 1.528 |
| C4-Br5 | 1.976 |
| C4-C6 | 1.499 |
| C6:C7 | 1.396 |
| C7:C8 | 1.387 |
| C8:C9 | 1.393 |
| C9:C10 | 1.388 |
| C10:C11 | 1.392 |
| C11:C6 | 1.392 |

| angle | value (degrees) |
| --- | --- |
| C1-C2-C3 | 109.9 |
| C1-C2-C4 | 112.0 |
| C3-C2-C4 | 109.2 |
| C2-C4-Br5 | 110.3 |
| C2-C4-C6 | 114.8 |
| Br5-C4-C6 | 108.3 |
| C4-C6-C7 | 121.1 |
| C4-C6-C11 | 119.8 |
| C7-C6-C11 | 119.1 |
| C6-C7-C8 | 120.4 |
| C7-C8-C9 | 120.2 |
| C8-C9-C10 | 119.7 |
| C9-C10-C11 | 120.0 |
| C10-C11-C6 | 120.6 |

C[C@@H]1c2c(c[nH]c2O)CC[C@]1(/C=N/O)C(F)(F)F:

| bond | length (Å) |
| --- | --- |
| C1-C2 | 1.534 |
| C2-C3 | 1.500 |
| C3:C4 | 1.429 |
| C4:C5 | 1.370 |
| C5:N6 | 1.381 |
| N6:C7 | 1.358 |
| C7-O8 | 1.360 |
| C4-C9 | 1.495 |
| C9-C10 | 1.528 |
| C10-C11 | 1.544 |
| C11-C12 | 1.512 |
| C12=N13 | 1.271 |
| N13-O14 | 1.398 |
| C11-C15 | 1.529 |
| C15-F16 | 1.337 |
| C15-F17 | 1.337 |
| C15-F18 | 1.343 |
| C11-C2 | 1.550 |
| C7:C3 | 1.370 |

| angle | value (degrees) |
| --- | --- |
| C1-C2-C3 | 110.3 |
| C1-C2-C11 | 114.9 |
| C3-C2-C11 | 107.5 |
| C2-C3-C4 | 125.6 |
| C2-C3-C7 | 128.2 |
| C4-C3-C7 | 106.2 |
| C3-C4-C5 | 107.9 |
| C3-C4-C9 | 121.9 |
| C5-C4-C9 | 130.1 |
| C4-C5-N6 | 107.4 |
| C5-N6-C7 | 109.2 |
| N6-C7-O8 | 118.1 |
| N6-C7-C3 | 109.3 |
| O8-C7-C3 | 132.6 |

NNCNc1ccnnc1:

| bond | length (Å) |
| --- | --- |
| N1-N2 | 1.428 |
| N2-C3 | 1.444 |
| C3-N4 | 1.455 |
| N4-C5 | 1.374 |
| C5:C6 | 1.389 |
| C6:C7 | 1.385 |
| C7:N8 | 1.334 |
| N8:N9 | 1.330 |
| N9:C10 | 1.328 |
| C10:C5 | 1.407 |

| angle | value (degrees) |
| --- | --- |
| N1-N2-C3 | 109.7 |
| N2-C3-N4 | 116.3 |
| C3-N4-C5 | 121.4 |
| N4-C5-C6 | 122.2 |
| N4-C5-C10 | 122.8 |
| C6-C5-C10 | 115.0 |
| C5-C6-C7 | 117.8 |
| C6-C7-N8 | 124.6 |
| C7-N8-N9 | 117.9 |
| N8-N9-C10 | 120.5 |
| N9-C10-C5 | 124.2 |

NC/C=C/C=C/CCO:

| bond | length (Å) |
| --- | --- |
| N1-C2 | 1.464 |
| C2-C3 | 1.498 |
| C3=C4 | 1.340 |
| C4-C5 | 1.453 |
| C5=C6 | 1.341 |
| C6-C7 | 1.495 |
| C7-C8 | 1.525 |
| C8-O9 | 1.415 |

| angle | value (degrees) |
| --- | --- |
| N1-C2-C3 | 114.7 |
| C2-C3-C4 | 124.2 |
| C3-C4-C5 | 123.9 |
| C4-C5-C6 | 124.0 |
| C5-C6-C7 | 124.3 |
| C6-C7-C8 | 111.0 |
| C7-C8-O9 | 112.0 |